Computed bond lengths and angles (isolated molecules, atoms numbered as in the SMILES, hydrogens last)

O=[N+]([O-])c1ccc(BCCl)cc1:

| bond | length (Å) |
| --- | --- |
| O1=N2 | 1.222 |
| N2-O3 | 1.222 |
| N2-C4 | 1.472 |
| C4:C5 | 1.385 |
| C5:C6 | 1.389 |
| C6:C7 | 1.402 |
| C7-B8 | 1.552 |
| B8-C9 | 1.566 |
| C9-Cl10 | 1.816 |
| C7:C11 | 1.403 |
| C11:C12 | 1.386 |
| C12:C4 | 1.388 |

| angle | value (degrees) |
| --- | --- |
| O1-N2-O3 | 124.9 |
| O1-N2-C4 | 117.5 |
| O3-N2-C4 | 117.5 |
| N2-C4-C5 | 118.7 |
| N2-C4-C12 | 118.6 |
| C5-C4-C12 | 122.7 |
| C4-C5-C6 | 118.0 |
| C5-C6-C7 | 121.6 |
| C6-C7-B8 | 119.2 |
| C6-C7-C11 | 118.1 |
| B8-C7-C11 | 122.7 |
| C7-B8-C9 | 122.7 |
| B8-C9-Cl10 | 93.3 |
| C7-C11-C12 | 121.5 |

O=[N+]([O-])c1ccc(BC[SiH3])cc1:

| bond | length (Å) |
| --- | --- |
| O1=N2 | 1.222 |
| N2-O3 | 1.222 |
| N2-C4 | 1.472 |
| C4:C5 | 1.387 |
| C5:C6 | 1.387 |
| C6:C7 | 1.404 |
| C7-B8 | 1.557 |
| B8-C9 | 1.543 |
| C9-Si10 | 1.885 |
| C7:C11 | 1.403 |
| C11:C12 | 1.389 |
| C12:C4 | 1.385 |

| angle | value (degrees) |
| --- | --- |
| O1-N2-O3 | 124.9 |
| O1-N2-C4 | 117.6 |
| O3-N2-C4 | 117.5 |
| N2-C4-C5 | 118.6 |
| N2-C4-C12 | 118.7 |
| C5-C4-C12 | 122.7 |
| C4-C5-C6 | 118.1 |
| C5-C6-C7 | 121.6 |
| C6-C7-B8 | 122.6 |
| C6-C7-C11 | 117.9 |
| B8-C7-C11 | 119.5 |
| C7-B8-C9 | 123.7 |
| B8-C9-Si10 | 108.2 |
| C7-C11-C12 | 121.7 |

OB(O)CBc1ccc(Cl)cc1:

| bond | length (Å) |
| --- | --- |
| O1-B2 | 1.361 |
| B2-O3 | 1.368 |
| B2-C4 | 1.579 |
| C4-B5 | 1.557 |
| B5-C6 | 1.547 |
| C6:C7 | 1.403 |
| C7:C8 | 1.388 |
| C8:C9 | 1.389 |
| C9-Cl10 | 1.729 |
| C9:C11 | 1.391 |
| C11:C12 | 1.387 |
| C12:C6 | 1.404 |

| angle | value (degrees) |
| --- | --- |
| O1-B2-O3 | 117.6 |
| O1-B2-C4 | 118.8 |
| O3-B2-C4 | 123.6 |
| B2-C4-B5 | 107.2 |
| C4-B5-C6 | 123.6 |
| B5-C6-C7 | 119.9 |
| B5-C6-C12 | 122.5 |
| C7-C6-C12 | 117.6 |
| C6-C7-C8 | 121.9 |
| C7-C8-C9 | 118.6 |
| C8-C9-Cl10 | 119.2 |
| C8-C9-C11 | 121.5 |
| Cl10-C9-C11 | 119.2 |
| C9-C11-C12 | 118.9 |